**Geometry, calculated (gas phase, Å, at the energy minimum)**

22
C6H12FNO2
H -1.6362 1.2431 2.0023
C 0.8069 0.1321 -2.6394
O 1.0204 0.6398 -1.3175
H 1.6454 0.4985 -3.2246
C 0.4751 -1.3171 2.4568
H 0.1235 -2.0444 1.7173
F -0.4251 1.9918 -3.4281
H -0.6568 0.1456 -4.1903
C 0.3796 -0.0205 -0.3332
C -0.4877 0.6231 -3.2249
H 0.0874 -1.6007 3.4343
H -1.8821 -0.4103 1.3998
N 0.0605 0.0447 2.1670
H 0.8064 -0.9565 -2.6205
C -1.3841 0.1955 2.1650
H 1.5632 -1.3599 2.5011
H 0.4461 1.6707 0.9328
H 1.7846 0.5644 1.1334
H -1.3245 0.4162 -2.5621
C 0.7005 0.6119 1.0122
O -0.3343 -0.9720 -0.5229
H -1.7686 -0.0957 3.1414

Structure: CN(C)CC(=O)OCCF

24
C6H14N2O2
H 0.0541 -2.3844 1.8582
O -0.3030 1.0667 -0.3898
H -2.2214 1.0066 -1.1628
H -0.7716 4.7670 -0.0948
N -0.8203 3.7904 0.1590
C 1.0133 -2.9792 -0.6275
C 1.2513 -0.6559 0.0014
C -0.2087 -0.2279 -0.0381
O -1.1611 -0.9237 0.2014
H 1.3643 -2.7005 -1.6210
H 1.5821 -1.6549 2.3951
C -1.5284 3.0314 -0.8652
H -0.0800 -3.0396 -0.6441
H -2.5376 3.4328 -0.9593
H 0.1319 3.4565 0.2293
H 1.4128 -3.9650 -0.3935
H -2.0990 1.5023 0.5367
H 1.5357 -3.3572 1.9397
C -1.6436 1.5899 -0.4478
H 1.6742 -0.4363 -0.9810
N 1.5200 -2.0259 0.3449
C 1.1381 -2.3711 1.7038
H 1.7571 0.0030 0.7102
H -1.0602 3.0750 -1.8549

Structure: CN(C)CC(=O)OCCN